Computed conformers (gas phase, atoms numbered as in the SMILES, hydrogens last, ±0.4 kJ/mol)

CC(C)(C)[C@]1(/C=N\O)NCCO1

conformer,shape,relative energy (kJ/mol)
1,C1-C2-C5-C6 63°; C2-C5-C6-N7 -98°; C6-N7-O8-H23 -8°; hydrogen bond O8-H···N9 1.79 Å,0.00
2,C1-C2-C5-C6 -51°; C2-C5-C6-N7 -94°; C6-N7-O8-H23 -179°; hydrogen bond N9-H···O8 2.03 Å,5.49
3,C1-C2-C5-C6 55°; C2-C5-C6-N7 99°; C6-N7-O8-H23 8°; hydrogen bond O8-H···O12 1.76 Å,9.56
4,C1-C2-C5-C6 177°; C2-C5-C6-N7 -179°; C6-N7-O8-H23 -179°; hydrogen bond N9-H···O8 2.22 Å,11.24
5,C1-C2-C5-C6 62°; C2-C5-C6-N7 102°; C6-N7-O8-H23 8°; hydrogen bond O8-H···O12 1.75 Å,15.74

N#CCCC(=O)/C=C(/O)[N+](=O)[O-]

conformer,shape,relative energy (kJ/mol)
1,C2-C3-C4-C5 176°; C3-C4-C5-O6 -21°; C4-C5-C7-C8 -81°; C7-C8-O9-H18 178°; C7-C8-N10-O11 0°; hydrogen bond O9-H···O12 1.93 Å,0.00
2,C2-C3-C4-C5 72°; C3-C4-C5-O6 3°; C4-C5-C7-C8 -88°; C7-C8-O9-H18 178°; C7-C8-N10-O11 -178°; hydrogen bond O9-H···O11 1.93 Å,3.85
3,C2-C3-C4-C5 -62°; C3-C4-C5-O6 -65°; C4-C5-C7-C8 74°; C7-C8-O9-H18 -178°; C7-C8-N10-O11 180°; hydrogen bond O9-H···O11 1.93 Å,5.15

CC(=O)N[C@H]1CN(C(N)=O)[C@H](Cl)S1

conformer,shape,relative energy (kJ/mol)
1,C1-C2-N4-C5 -180°; C2-N4-C5-C6 83°; C6-N7-C8-N9 -167°; N7-C8-N9-H21 174°,0.00
2,C1-C2-N4-C5 -174°; C2-N4-C5-C6 66°; C6-N7-C8-N9 -29°; N7-C8-N9-H21 -27°,1.89
3,C1-C2-N4-C5 -179°; C2-N4-C5-C6 69°; C6-N7-C8-N9 -29°; N7-C8-N9-H21 -28°,2.02
4,C1-C2-N4-C5 179°; C2-N4-C5-C6 53°; C6-N7-C8-N9 -17°; N7-C8-N9-H21 30°; hydrogen bond N9-H···O3 2.28 Å,3.11
5,C1-C2-N4-C5 -17°; C2-N4-C5-C6 172°; C6-N7-C8-N9 -167°; N7-C8-N9-H21 38°,10.47

CC(=O)N[C@H]1CN(C(N)=O)[C@@H](Cl)S1

conformer,shape,relative energy (kJ/mol)
1,C1-C2-N4-C5 173°; C2-N4-C5-C6 155°; C6-N7-C8-N9 180°; N7-C8-N9-H21 -35°,0.00
2,C1-C2-N4-C5 -176°; C2-N4-C5-C6 85°; C6-N7-C8-N9 180°; N7-C8-N9-H21 -35°,2.02
3,C1-C2-N4-C5 -177°; C2-N4-C5-C6 74°; C6-N7-C8-N9 10°; N7-C8-N9-H21 26°,7.00
4,C1-C2-N4-C5 -179°; C2-N4-C5-C6 77°; C6-N7-C8-N9 8°; N7-C8-N9-H21 -21°,8.22
5,C1-C2-N4-C5 168°; C2-N4-C5-C6 141°; C6-N7-C8-N9 4°; N7-C8-N9-H21 -168°,9.53

OCC[C@H]1CC[C@]23CNCN[C@]2(C(F)(F)F)SC[C@@H]3C1

conformer,shape,relative energy (kJ/mol)
1,H21-O1-C2-C3 -71°; O1-C2-C3-C4 61°; C2-C3-C4-C5 61°; N11-C12-C13-F14 -169°; C3 on C4 equatorial; C8 on C7 axial; C12 on C7 equatorial; C18 on C19 axial; C6 on C7 axial; C19 on C7 equatorial; C13 on C12 axial; S17 on C12 equatorial,0.00
2,H21-O1-C2-C3 178°; O1-C2-C3-C4 175°; C2-C3-C4-C5 64°; N11-C12-C13-F14 -168°; C3 on C4 equatorial; C8 on C7 axial; C12 on C7 equatorial; C18 on C19 axial; C6 on C7 axial; C19 on C7 equatorial; C13 on C12 axial; S17 on C12 equatorial,0.36
3,H21-O1-C2-C3 60°; O1-C2-C3-C4 -179°; C2-C3-C4-C5 174°; N11-C12-C13-F14 69°; C3 on C4 equatorial; C8 on C7 axial; C12 on C7 equatorial; C18 on C19 axial; C6 on C7 axial; C19 on C7 equatorial; C13 on C12 axial; S17 on C12 equatorial,0.89
4,H21-O1-C2-C3 -177°; O1-C2-C3-C4 -77°; C2-C3-C4-C5 63°; N11-C12-C13-F14 -49°; C3 on C4 equatorial; C8 on C7 axial; C12 on C7 equatorial; C18 on C19 axial; C6 on C7 axial; C19 on C7 equatorial; C13 on C12 axial; S17 on C12 equatorial,2.09
5,H21-O1-C2-C3 178°; O1-C2-C3-C4 176°; C2-C3-C4-C5 65°; N11-C12-C13-F14 -172°; C3 on C4 equatorial; C8 on C7 axial; C12 on C7 equatorial; C18 on C19 axial; C6 on C7 axial; C19 on C7 equatorial; C13 on C12 axial; S17 on C12 equatorial,3.54

OCC[C@H]1CC[C@]23CNCN[C@@]2(C(F)(F)F)SC[C@@H]3C1

conformer,shape,relative energy (kJ/mol)
1,H21-O1-C2-C3 66°; O1-C2-C3-C4 58°; C2-C3-C4-C5 64°; N11-C12-C13-F14 -68°,0.00
2,H21-O1-C2-C3 -60°; O1-C2-C3-C4 179°; C2-C3-C4-C5 65°; N11-C12-C13-F14 51°,2.32
3,H21-O1-C2-C3 177°; O1-C2-C3-C4 173°; C2-C3-C4-C5 60°; N11-C12-C13-F14 180°,3.87
4,H21-O1-C2-C3 178°; O1-C2-C3-C4 61°; C2-C3-C4-C5 61°; N11-C12-C13-F14 -56°,4.09
5,H21-O1-C2-C3 -176°; O1-C2-C3-C4 -174°; C2-C3-C4-C5 174°; N11-C12-C13-F14 -60°,4.38